# Electron affinities of radicals (calculated, gas phase, 298.15 K, ±0.4 kcal/mol)

radical: anion | electron affinity (kcal/mol)
O=COCC[S]: O=COCC[S-] | 55.8